Computed isomers (gas phase, 298.15 K):

**C8H16Si (±0.19 kcal/mol)**

{"isomer": "CC(C)[C@H]1C[C@H]1/C=C\\[SiH3]", "enthalpy_above_the_lowest_of_these_kcal_per_mol": 1.6}
{"isomer": "CC(C)[C@H]1C[C@@H]1/C=C\\[SiH3]", "enthalpy_above_the_lowest_of_these_kcal_per_mol": 0.4}
{"isomer": "CC(C)[C@H]1C[C@@H]1/C=C/[SiH3]", "enthalpy_above_the_lowest_of_these_kcal_per_mol": 0.4}
{"isomer": "CC(C)[C@H]1C[C@H]1/C=C/[SiH3]", "enthalpy_above_the_lowest_of_these_kcal_per_mol": 0.0}

**C10H21ClO2Si (±0.2 kcal/mol)**

{"isomer": "C[C@H](C[Si](C)(C)CCl)[C@@H]1OCC[C@H]1O", "enthalpy_above_the_lowest_of_these_kcal_per_mol": 1.3}
{"isomer": "C[C@H](C[Si](C)(C)CCl)[C@H]1OCC[C@H]1O", "enthalpy_above_the_lowest_of_these_kcal_per_mol": 1.1}
{"isomer": "C[C@H](C[Si](C)(C)CCl)[C@@H]1OCC[C@@H]1O", "enthalpy_above_the_lowest_of_these_kcal_per_mol": 0.3}
{"isomer": "C[C@H](C[Si](C)(C)CCl)[C@H]1OCC[C@@H]1O", "enthalpy_above_the_lowest_of_these_kcal_per_mol": 0.0}

**C7H13NO (±0.19 kcal/mol)**

{"isomer": "C=CCC/C(O)=C\\CN", "enthalpy_above_the_lowest_of_these_kcal_per_mol": 5.5}
{"isomer": "C=CCC/C(O)=C/CN", "enthalpy_above_the_lowest_of_these_kcal_per_mol": 0.0}

**C6H11NO3S (±0.5 kcal/mol)**

{"isomer": "CO[C@H]1C[C@@H]([N+](=O)[O-])[C@@H]1SC", "enthalpy_above_the_lowest_of_these_kcal_per_mol": 104.4}
{"isomer": "CCCC(=O)/N=C\\S(C)(=O)=O", "enthalpy_above_the_lowest_of_these_kcal_per_mol": 37.3}
{"isomer": "COC(=O)[C@H]1CN(S)CCO1", "enthalpy_above_the_lowest_of_these_kcal_per_mol": 37.1}
{"isomer": "C[S@](=O)[C@@H](O)[C@H](O)CCC#N", "enthalpy_above_the_lowest_of_these_kcal_per_mol": 36.3}
{"isomer": "CCC[C@](O)(C#N)S(C)(=O)=O", "enthalpy_above_the_lowest_of_these_kcal_per_mol": 32.6}
{"isomer": "COCCC(=S)OCC(N)=O", "enthalpy_above_the_lowest_of_these_kcal_per_mol": 24.5}
{"isomer": "CO/C(CC(=O)O)=N/CSC", "enthalpy_above_the_lowest_of_these_kcal_per_mol": 19.3}
{"isomer": "CS[C@H](N)C(=O)OCC(C)=O", "enthalpy_above_the_lowest_of_these_kcal_per_mol": 16.7}
{"isomer": "CSCOC(=O)NCC(C)=O", "enthalpy_above_the_lowest_of_these_kcal_per_mol": 7.6}
{"isomer": "COC(=O)CSCNC(C)=O", "enthalpy_above_the_lowest_of_these_kcal_per_mol": 3.8}
{"isomer": "COC(=O)CC(=O)NCSC", "enthalpy_above_the_lowest_of_these_kcal_per_mol": 3.4}
{"isomer": "NC(=O)CSC(=O)CCCO", "enthalpy_above_the_lowest_of_these_kcal_per_mol": 0.0}